# Geometry and vibrations, computed (isolated molecules, Å, at the energy minimum)

## CO[C@@]12CC[C@]1(C(N)=O)[C@@H](C(=O)OCC(N)=O)NCN2, C11H18N4O5

Frequencies (harmonic, cm-1): 36, 52, 58, 78, 82, 103, 125, 129, 154, 167, 169, 194, 209, 231, 245, 270, 292, 320, 340, 345, 401, 408, 419, 448, 476, 489, 508, 527, 560, 580, 588, 613, 618, 661, 688, 705, 709, 734, 770, 778, 817, 873, 911, 914, 956, 960, 968, 1013, 1025, 1034, 1074, 1088, 1094, 1107, 1114, 1132, 1146, 1164, 1180, 1182, 1185, 1213, 1225, 1235, 1250, 1263, 1272, 1276, 1291, 1300, 1309, 1353, 1380, 1401, 1412, 1433, 1465, 1472, 1475, 1480, 1490, 1491, 1505, 1516, 1544, 1626, 1641, 1736, 1765, 1800, 2973, 2995, 3005, 3027, 3065, 3072, 3087, 3093, 3136, 3146, 3147, 3167, 3520, 3532, 3543, 3560, 3694, 3696
Zero-point energy: 196.3 kcal/mol
Entropy at 298.15 K (vibrations below 60 cm^-1 counted as 60): 594.0 J/(mol K)
Rotational constants (GHz): 0.682, 0.242, 0.211

38
CO[C@@]12CC[C@]1(C(N)=O)[C@@H](C(=O)OCC(N)=O)NCN2 C11H18N4O5
C -0.154 -0.998 0.868
H 2.906 -2.636 -1.334
C 0.303 0.348 -1.243
N -0.906 0.098 -2.012
H 1.187 1.044 1.927
C -0.852 1.925 1.583
H 4.065 -1.307 -1.455
O 2.238 -0.815 -0.605
H -1.031 2.997 1.619
H 0.766 1.316 -1.485
H -1.611 1.939 -2.834
C 3.298 -1.754 -0.829
H -0.879 -2.847 0.508
C 0.551 1.444 1.145
H -0.664 -0.178 -2.955
N -0.725 -1.944 0.097
H 1.084 2.192 0.563
H 2.293 -1.571 1.615
O -2.547 0.313 0.649
H -1.250 -1.653 -0.715
C 1.342 -0.692 -1.593
H -2.830 0.874 -2.097
H -3.496 1.659 1.913
H -2.261 2.732 -0.644
O 0.333 -1.235 1.965
N 3.233 -1.940 1.607
H -4.444 0.278 1.329
C -1.808 1.252 -2.005
H -4.104 1.633 0.240
N -1.584 1.993 -0.769
H -1.155 1.457 2.518
C -0.102 0.385 0.234
H 3.621 -2.296 2.461
C -1.449 1.158 0.389
O 1.383 -1.288 -2.637
O 5.018 -2.726 0.448
C -3.702 1.019 1.052
C 3.931 -2.177 0.481

## Oc1cnc(Cc2ccccc2)cn1, C11H10N2O

Frequencies (harmonic, cm-1): 17, 36, 53, 127, 220, 244, 352, 362, 410, 424, 431, 467, 476, 544, 549, 624, 628, 656, 710, 747, 776, 819, 840, 858, 891, 918, 926, 938, 951, 987, 1005, 1019, 1046, 1050, 1096, 1144, 1173, 1195, 1200, 1227, 1233, 1262, 1314, 1329, 1346, 1347, 1366, 1441, 1482, 1489, 1519, 1533, 1601, 1633, 1648, 1653, 3057, 3110, 3168, 3180, 3182, 3189, 3194, 3197, 3208, 3791
Zero-point energy: 119.5 kcal/mol
Entropy at 298.15 K (vibrations below 60 cm^-1 counted as 60): 439.3 J/(mol K)
Rotational constants (GHz): 1.696, 0.357, 0.342

24
Oc1cnc(Cc2ccccc2)cn1 C11H10N2O
C -0.333 -0.085 -2.302
C 0.685 -0.366 1.910
C -1.200 -0.228 3.407
H 0.744 0.575 3.834
C 0.133 0.044 3.118
C 0.597 -0.299 -1.298
N 1.609 0.568 -1.113
H -1.147 -0.780 -2.463
N -0.281 0.975 -3.120
H -0.114 -2.246 -0.800
H -2.033 -1.860 0.557
H 0.079 2.860 -4.325
C 1.669 1.618 -1.913
H 1.719 -0.146 1.680
O 0.815 2.901 -3.705
C -0.089 -1.055 0.976
H -1.628 0.089 4.348
C 0.501 -1.464 -0.352
C -1.423 -1.324 1.274
H -3.014 -1.134 2.701
H 1.502 -1.868 -0.204
H 2.476 2.324 -1.779
C 0.712 1.815 -2.917
C -1.978 -0.914 2.483

## O=C(OCC(=O)n1cccc1)[C@@H]1CSO[C@@]1(C(=O)CF)[N+](=O)[O-], C12H11FN2O7S

Frequencies (harmonic, cm-1): 19, 23, 32, 46, 56, 67, 76, 80, 93, 112, 129, 140, 149, 161, 175, 210, 246, 267, 293, 318, 337, 348, 366, 402, 443, 494, 517, 529, 538, 545, 609, 619, 648, 693, 699, 718, 754, 758, 762, 792, 799, 812, 864, 876, 878, 885, 902, 909, 933, 968, 989, 1020, 1039, 1046, 1055, 1068, 1095, 1100, 1138, 1145, 1164, 1192, 1222, 1247, 1262, 1277, 1292, 1307, 1311, 1333, 1362, 1373, 1385, 1417, 1425, 1459, 1475, 1476, 1499, 1520, 1592, 1624, 1785, 1808, 1812, 3065, 3084, 3091, 3124, 3145, 3148, 3160, 3254, 3265, 3284, 3294
Zero-point energy: 149.1 kcal/mol
Entropy at 298.15 K (vibrations below 60 cm^-1 counted as 60): 650.2 J/(mol K)
Rotational constants (GHz): 0.480, 0.129, 0.117

34
O=C(OCC(=O)n1cccc1)[C@@H]1CSO[C@@]1(C(=O)CF)[N+](=O)[O-] C12H11FN2O7S
H -2.405 1.779 -0.692
H 0.452 -0.898 -2.302
S 2.523 -1.978 -1.643
O 3.078 2.212 0.742
H -6.032 0.105 2.199
N -3.413 -0.575 0.372
N 4.234 0.545 -1.388
C 1.499 -0.607 -2.274
H 1.831 1.494 -1.812
H -3.855 1.350 1.243
O -0.498 1.192 -0.943
C -4.049 -1.809 0.388
C -5.185 -1.683 1.126
O -1.642 -1.191 -0.913
C -5.260 -0.327 1.586
C -4.167 0.330 1.113
C 0.563 0.642 -0.326
H 2.772 -0.473 2.230
C -2.223 -0.333 -0.297
O 0.557 0.266 0.815
H -1.557 1.384 0.826
O 5.296 0.172 -0.928
C 3.577 0.225 2.003
C -1.707 1.097 -0.213
C 3.200 1.019 0.780
H -3.612 -2.640 -0.132
H 1.855 -0.337 -3.263
H 4.491 -0.332 1.796
H -5.893 -2.467 1.325
F 3.774 1.069 3.060
O 3.003 -1.141 -0.249
C 2.995 0.210 -0.514
O 4.070 1.149 -2.432
C 1.727 0.552 -1.282

## O=C(OCC(=O)n1cccc1)[C@@H]1CSO[C@]1(C(=O)CF)[N+](=O)[O-], C12H11FN2O7S

Frequencies (harmonic, cm-1): 20, 23, 31, 46, 56, 60, 80, 84, 100, 103, 131, 140, 148, 160, 177, 202, 211, 269, 318, 335, 341, 350, 406, 430, 473, 500, 515, 529, 541, 550, 577, 609, 615, 621, 662, 700, 719, 735, 748, 758, 777, 827, 838, 876, 877, 902, 908, 927, 936, 991, 1001, 1020, 1046, 1062, 1072, 1096, 1097, 1110, 1145, 1155, 1167, 1177, 1234, 1274, 1278, 1291, 1292, 1314, 1326, 1344, 1365, 1380, 1382, 1396, 1417, 1457, 1475, 1476, 1500, 1519, 1591, 1636, 1788, 1799, 1805, 3076, 3084, 3090, 3099, 3140, 3147, 3158, 3254, 3265, 3284, 3295
Zero-point energy: 149.1 kcal/mol
Entropy at 298.15 K (vibrations below 60 cm^-1 counted as 60): 650.4 J/(mol K)
Rotational constants (GHz): 0.507, 0.123, 0.122

34
O=C(OCC(=O)n1cccc1)[C@@H]1CSO[C@]1(C(=O)CF)[N+](=O)[O-] C12H11FN2O7S
O -2.647 1.628 0.517
C 0.949 0.582 1.463
O -2.853 1.604 -2.926
C 2.080 -0.299 0.954
H 1.347 1.373 2.094
N 2.750 -1.023 1.932
H 0.312 2.717 -2.169
S -1.858 2.978 -3.173
C -0.473 0.430 -0.349
C 3.398 -1.879 3.881
C -1.001 1.089 -1.595
O -0.713 -0.718 -0.082
C -3.118 -0.437 -1.738
C 4.253 -2.381 2.846
C -0.708 2.563 -1.830
N -3.200 1.723 -0.569
H 5.076 -3.062 2.968
O 0.326 1.229 0.367
H -0.904 3.161 -0.944
C -2.518 0.983 -1.751
H 0.224 -0.010 2.018
H -0.592 0.511 -2.425
H 1.680 -0.490 3.728
F -1.690 -0.973 -3.617
C 3.837 -1.844 1.667
C -2.621 -1.468 -2.731
C 2.488 -1.051 3.298
H -2.171 -2.277 -2.159
O -4.223 2.319 -0.807
H 3.451 -2.109 4.930
O -3.980 -0.733 -0.958
H 4.190 -1.949 0.658
H -3.479 -1.837 -3.290
O 2.388 -0.350 -0.209

## FC1(NCc2ccccc2)CCCCC1, C13H18FN

Frequencies (harmonic, cm-1): 35, 44, 49, 128, 164, 206, 211, 229, 299, 311, 362, 389, 412, 429, 461, 488, 494, 526, 597, 606, 628, 709, 719, 745, 749, 787, 825, 832, 864, 865, 912, 923, 935, 949, 977, 991, 1006, 1018, 1024, 1048, 1056, 1081, 1097, 1104, 1118, 1167, 1171, 1182, 1193, 1214, 1234, 1251, 1280, 1295, 1308, 1318, 1337, 1352, 1373, 1381, 1391, 1392, 1401, 1425, 1472, 1485, 1487, 1492, 1496, 1497, 1509, 1522, 1534, 1634, 1654, 3018, 3024, 3037, 3044, 3046, 3050, 3072, 3079, 3084, 3091, 3098, 3107, 3166, 3180, 3190, 3198, 3207, 3556
Zero-point energy: 181.7 kcal/mol
Entropy at 298.15 K (vibrations below 60 cm^-1 counted as 60): 475.7 J/(mol K)
Rotational constants (GHz): 1.229, 0.333, 0.314

33
FC1(NCc2ccccc2)CCCCC1 C13H18FN
H 2.241 0.164 3.737
N -1.329 -0.892 0.521
H -2.102 1.086 0.504
C 1.586 2.171 3.352
H -0.015 0.600 -3.083
H 0.690 4.041 2.794
H 1.344 -1.235 -4.038
H -1.158 2.990 1.540
C 1.496 0.786 3.261
C -0.514 0.984 1.935
H 1.653 0.752 -2.553
C -0.417 2.370 2.030
C 0.300 0.104 -1.017
C 0.625 2.963 2.735
H 0.091 -2.671 -0.768
H -2.456 0.121 1.921
H 1.861 -1.714 -2.429
C -0.666 -2.192 -1.392
C 0.759 0.133 -2.472
F -1.950 -0.229 -1.624
H -1.007 -1.756 -3.466
H -2.088 -1.554 0.587
C -0.204 -2.152 -2.843
H 1.099 -0.272 -0.374
H 0.055 1.108 -0.672
C -0.905 -0.801 -0.831
H -1.590 -2.767 -1.293
C -1.675 0.356 1.197
C 0.452 0.196 2.557
H 2.400 2.630 3.895
H 0.387 -0.879 2.468
H 0.003 -3.166 -3.187
C 1.033 -1.273 -2.993

## diazomethane (C=[N+]=[N-]), CH2N2

Frequencies (harmonic, cm-1): 377, 414, 565, 1122, 1187, 1446, 2150, 3209, 3345
Zero-point energy: 19.7 kcal/mol
Entropy at 298.15 K (vibrations below 60 cm^-1 counted as 60): 243.3 J/(mol K)
Rotational constants (GHz): 276.194, 11.363, 10.914

5
C=[N+]=[N-] CH2N2
H 0.146 1.403 -0.058
N -0.534 -0.493 0.178
H 1.342 -0.030 -0.438
N -1.346 -1.241 0.448
C 0.392 0.361 -0.130